## Electron affinities of radicals, computed (gas phase, 298.15 K, from a machine-learned potential, ±3 kJ/mol)

{"radical": "COC(=O)[C]1CC(S(C)(=O)=O)CCC1=O", "anion": "COC(=O)[C-]1CC(S(C)(=O)=O)CCC1=O", "electron_affinity_kj_per_mol": 286}
{"radical": "COC(=O)C1C[C](S(C)(=O)=O)CCC1=O", "anion": "COC(=O)C1C[C-](S(C)(=O)=O)CCC1=O", "electron_affinity_kj_per_mol": 223}
{"radical": "[CH2]S(=O)(=O)C1CCC(=O)C(C(=O)OC)C1", "anion": "[CH2-]S(=O)(=O)C1CCC(=O)C(C(=O)OC)C1", "electron_affinity_kj_per_mol": 258}
{"radical": "COC(=O)C1CC(S(C)(=O)=O)C[CH]C1=O", "anion": "COC(=O)C1CC(S(C)(=O)=O)C[CH-]C1=O", "electron_affinity_kj_per_mol": 227}
{"radical": "COC(=O)[C]1CC(S)CCC1=O", "anion": "COC(=O)[C-]1CC(S)CCC1=O", "electron_affinity_kj_per_mol": 263}
{"radical": "COC(=O)C1CC([S])CCC1=O", "anion": "COC(=O)C1CC([S-])CCC1=O", "electron_affinity_kj_per_mol": 258}
{"radical": "COC(=O)C1CC(S)C[CH]C1=O", "anion": "COC(=O)C1CC(S)C[CH-]C1=O", "electron_affinity_kj_per_mol": 205}